# Calculated geometry and vibrations (isolated molecules, Å, at the energy minimum)

## C#C[C@@H]1C=CCC1, C7H8

Vibrational wavenumbers, cm⁻¹: 103, 154, 229, 373, 498, 515, 568, 643, 649, 735, 769, 860, 873, 936, 957, 987, 1034, 1059, 1084, 1130, 1178, 1230, 1284, 1307, 1322, 1344, 1389, 1490, 1507, 1660, 2172, 3010, 3029, 3068, 3089, 3127, 3197, 3221, 3464
Zero-point energy: 3.425 eV
Entropy at 298.15 K (vibrations below 60 cm^-1 counted as 60): 334.0 J/(mol K)
Rotational constants (GHz): 6.700, 1.896, 1.593

15
C#C[C@@H]1C=CCC1 C7H8
C -2.16 -2.22 -0.32
C -1.49 -1.22 -0.38
C -0.68 -0.00 -0.42
C 0.64 -0.17 -1.14
C 1.63 0.47 -0.51
C 1.14 1.15 0.74
C -0.23 0.49 0.97
H -2.74 -3.11 -0.28
H -1.26 0.77 -0.93
H 0.73 -0.71 -2.08
H 2.65 0.53 -0.86
H 1.81 1.02 1.59
H 1.05 2.23 0.57
H -0.11 -0.38 1.62
H -0.96 1.15 1.43

## C#C[C@@H]1CCC=C1C(C)=O, C9H10O

Vibrational wavenumbers, cm⁻¹: 61, 77, 116, 124, 175, 201, 246, 346, 367, 453, 498, 537, 618, 646, 647, 660, 682, 814, 843, 875, 912, 937, 971, 997, 1047, 1048, 1066, 1092, 1180, 1211, 1258, 1282, 1321, 1324, 1352, 1372, 1408, 1478, 1483, 1486, 1500, 1667, 1734, 2169, 3032, 3048, 3063, 3086, 3094, 3120, 3132, 3164, 3201, 3463
Zero-point energy: 4.444 eV
Entropy at 298.15 K (vibrations below 60 cm^-1 counted as 60): 413.3 J/(mol K)
Rotational constants (GHz): 1.810, 1.184, 0.846

20
C#C[C@@H]1CCC=C1C(C)=O C9H10O
C -0.16 -1.68 2.66
C 0.36 -0.97 1.84
C 0.96 -0.07 0.85
C 0.85 1.42 1.27
C -0.46 1.91 0.64
C -0.63 0.99 -0.54
C 0.15 -0.09 -0.44
C 0.24 -1.23 -1.38
C -0.65 -1.22 -2.60
O 1.03 -2.13 -1.17
H -0.60 -2.33 3.38
H 1.99 -0.38 0.68
H 1.69 1.96 0.82
H 0.89 1.55 2.34
H -1.31 1.79 1.32
H -0.42 2.96 0.35
H -1.33 1.17 -1.34
H -0.46 -2.12 -3.18
H -0.45 -0.34 -3.21
H -1.70 -1.19 -2.30

## C#C[C@@H]1CCC=C1CC=C, C10H12

Vibrational wavenumbers, cm⁻¹: 52, 70, 98, 134, 158, 230, 290, 310, 405, 449, 487, 539, 572, 638, 644, 647, 736, 810, 837, 874, 908, 939, 940, 957, 968, 1018, 1025, 1048, 1076, 1116, 1166, 1205, 1233, 1245, 1272, 1304, 1317, 1322, 1332, 1344, 1372, 1455, 1480, 1491, 1508, 1688, 1703, 2169, 3011, 3025, 3036, 3066, 3085, 3086, 3123, 3141, 3151, 3188, 3237, 3464
Zero-point energy: 5.095 eV
Entropy at 298.15 K (vibrations below 60 cm^-1 counted as 60): 415.8 J/(mol K)
Rotational constants (GHz): 1.774, 1.128, 0.779

22
C#C[C@@H]1CCC=C1CC=C C10H12
C -2.98 -0.26 -0.00
C -1.87 0.15 0.23
C -0.52 0.65 0.49
C -0.41 2.18 0.38
C 1.03 2.44 -0.11
C 1.36 1.15 -0.82
C 0.52 0.16 -0.50
C 0.58 -1.27 -0.93
C 0.91 -2.17 0.23
C 0.06 -3.05 0.76
H -3.96 -0.61 -0.21
H -0.23 0.31 1.49
H -1.12 2.52 -0.37
H -0.64 2.68 1.32
H 1.09 3.31 -0.76
H 1.72 2.61 0.72
H 2.22 1.03 -1.46
H -0.38 -1.57 -1.35
H 1.34 -1.38 -1.71
H 1.90 -2.06 0.66
H -0.94 -3.16 0.36
H 0.33 -3.66 1.60

## C#C[C@@H]1CCC=C1CCl, C8H9Cl

Vibrational wavenumbers, cm⁻¹: 53, 96, 127, 135, 224, 286, 320, 428, 491, 542, 621, 643, 654, 662, 732, 818, 837, 879, 920, 950, 974, 1025, 1051, 1077, 1167, 1174, 1215, 1250, 1271, 1296, 1311, 1324, 1348, 1377, 1485, 1491, 1507, 1701, 2171, 3024, 3032, 3070, 3090, 3092, 3128, 3160, 3194, 3462
Zero-point energy: 3.960 eV
Entropy at 298.15 K (vibrations below 60 cm^-1 counted as 60): 395.1 J/(mol K)
Rotational constants (GHz): 1.732, 1.125, 0.769

18
C#C[C@@H]1CCC=C1CCl C8H9Cl
C -0.06 -3.02 -0.40
C 0.11 -1.91 0.03
C 0.29 -0.55 0.53
C -0.87 -0.05 1.42
C -0.96 1.46 1.15
C -0.35 1.59 -0.21
C 0.33 0.50 -0.57
C 1.09 0.30 -1.82
Cl 2.86 0.19 -1.47
H -0.20 -4.01 -0.77
H 1.24 -0.51 1.07
H -0.72 -0.30 2.47
H -1.78 -0.54 1.09
H -1.99 1.83 1.20
H -0.38 2.04 1.88
H -0.41 2.49 -0.81
H 0.96 1.13 -2.51
H 0.83 -0.64 -2.31

## C#C[C@@H]1CCC=C1[N+](=O)[O-], C7H7NO2

Vibrational wavenumbers, cm⁻¹: 60, 78, 114, 194, 228, 242, 362, 392, 489, 499, 596, 654, 660, 686, 745, 799, 811, 870, 897, 936, 942, 998, 1056, 1069, 1125, 1185, 1235, 1256, 1297, 1329, 1354, 1368, 1400, 1483, 1501, 1583, 1694, 2175, 3043, 3072, 3096, 3104, 3141, 3236, 3464
Zero-point energy: 3.504 eV
Entropy at 298.15 K (vibrations below 60 cm^-1 counted as 60): 394.4 J/(mol K)
Rotational constants (GHz): 1.841, 1.276, 0.885

17
C#C[C@@H]1CCC=C1[N+](=O)[O-] C7H7NO2
C -1.82 -0.33 -2.23
C -1.14 0.20 -1.38
C -0.29 0.80 -0.35
C 1.22 0.68 -0.69
C 1.70 -0.60 0.01
C 0.72 -0.77 1.13
C -0.34 0.00 0.93
N -1.50 0.04 1.80
O -2.38 0.83 1.49
O -1.51 -0.69 2.78
H -2.43 -0.78 -2.97
H -0.59 1.83 -0.20
H 1.73 1.54 -0.25
H 1.40 0.69 -1.76
H 1.65 -1.47 -0.65
H 2.73 -0.53 0.36
H 0.83 -1.45 1.97

## C#C[C@@H]1CCC=C1c1ccc(C)cc1, C14H14

Vibrational wavenumbers, cm⁻¹: 27, 30, 61, 92, 118, 155, 193, 244, 298, 304, 323, 389, 410, 427, 483, 520, 602, 637, 641, 648, 654, 683, 722, 803, 810, 832, 841, 852, 871, 914, 947, 963, 982, 997, 1007, 1015, 1039, 1064, 1069, 1077, 1138, 1181, 1206, 1210, 1247, 1258, 1285, 1313, 1315, 1324, 1343, 1356, 1363, 1417, 1442, 1486, 1496, 1500, 1502, 1556, 1613, 1662, 1674, 2165, 3027, 3037, 3051, 3066, 3085, 3103, 3127, 3128, 3170, 3171, 3191, 3197, 3200, 3464
Zero-point energy: 6.373 eV
Entropy at 298.15 K (vibrations below 60 cm^-1 counted as 60): 474.3 J/(mol K)
Rotational constants (GHz): 1.525, 0.401, 0.340

28
C#C[C@@H]1CCC=C1c1ccc(C)cc1 C14H14
C -1.39 -0.71 3.30
C -1.27 -1.17 2.20
C -1.09 -1.75 0.86
C -0.80 -3.27 0.92
C 0.73 -3.38 0.93
C 1.15 -2.11 0.25
C 0.16 -1.20 0.19
C 0.21 0.16 -0.37
C 1.32 0.60 -1.10
C 1.36 1.89 -1.62
C 0.31 2.78 -1.43
C 0.37 4.18 -1.95
C -0.80 2.33 -0.70
C -0.85 1.05 -0.18
H -1.50 -0.29 4.27
H -1.99 -1.55 0.28
H -1.18 -3.72 -0.00
H -1.29 -3.75 1.76
H 1.09 -4.27 0.43
H 1.12 -3.41 1.95
H 2.16 -1.94 -0.10
H 2.15 -0.07 -1.28
H 2.23 2.20 -2.19
H -0.62 4.56 -2.19
H 0.82 4.85 -1.21
H 0.98 4.24 -2.85
H -1.64 3.00 -0.55
H -1.71 0.74 0.39